Enthalpies of homolysis (calculated, gas phase, 298.15 K, machine-learned potential, ±0.6 kcal/mol)

O=C(NC12CCNC1CCCO2)c1cnncn1

| bond | radicals formed | enthalpy of homolysis (kcal/mol) |
| --- | --- | --- |
| C-H | O=C(NC12CCN[C]1CCCO2)c1cnncn1 + hydrogen atom, [H] | 89.5 |
| N-H | O=C(NC12CC[N]C1CCCO2)c1cnncn1 + hydrogen atom, [H] | 90.7 |
| C-H | O=C(NC12C[CH]NC1CCCO2)c1cnncn1 + hydrogen atom, [H] | 91.5 |
| C-C | O=[C]NC12CCNC1CCCO2 + [c]1cnncn1 | 94.3 |
| C-H | O=C(NC12CCNC1CC[CH]O2)c1cnncn1 + hydrogen atom, [H] | 96.1 |
| C-H | O=C(NC12CCNC1C[CH]CO2)c1cnncn1 + hydrogen atom, [H] | 97.1 |
| C-H | O=C(NC12CCNC1[CH]CCO2)c1cnncn1 + hydrogen atom, [H] | 97.6 |
| C-H | O=C(NC12[CH]CNC1CCCO2)c1cnncn1 + hydrogen atom, [H] | 98.4 |
| C-N | O=[C]c1cnncn1 + [NH]C12CCNC1CCCO2 | 100.3 |
| C-N | [NH]C(=O)c1cnncn1 + C1CO[C]2CCNC2C1 | 101.4 |
| N-H | O=C([N]C12CCNC1CCCO2)c1cnncn1 + hydrogen atom, [H] | 107.7 |
| C-H | O=C(NC12CCNC1CCCO2)c1[c]nncn1 + hydrogen atom, [H] | 109.4 |
| C-H | O=C(NC12CCNC1CCCO2)c1cnn[c]n1 + hydrogen atom, [H] | 110.4 |

O=C(NC12CCNC1CCNC2)C1CS1

| bond | radicals formed | enthalpy of homolysis (kcal/mol) |
| --- | --- | --- |
| C-C | O=[C]NC12CCNC1CCNC2 + [CH]1CS1 | 90.1 |
| C-H | O=C(NC12CCN[C]1CCNC2)C1CS1 + hydrogen atom, [H] | 90.1 |
| N-H | O=C(NC12CC[N]C1CCNC2)C1CS1 + hydrogen atom, [H] | 91.3 |
| C-H | O=C(NC12C[CH]NC1CCNC2)C1CS1 + hydrogen atom, [H] | 91.8 |
| C-H | O=C(NC12[CH]NCCC1NCC2)C1CS1 + hydrogen atom, [H] | 92.3 |
| C-H | O=C(NC12CCNC1C[CH]NC2)C1CS1 + hydrogen atom, [H] | 93.3 |
| N-H | O=C(NC12CCNC1CC[N]C2)C1CS1 + hydrogen atom, [H] | 95.8 |
| C-N | [NH]C(=O)C1CS1 + C1CC2NCC[C]2CN1 | 97.3 |
| C-N | O=[C]C1CS1 + [NH]C12CCNC1CCNC2 | 98.2 |
| C-H | O=C(NC12[CH]CNC1CCNC2)C1CS1 + hydrogen atom, [H] | 98.4 |
| C-H | O=C(NC12CCNC1[CH]CNC2)C1CS1 + hydrogen atom, [H] | 99.2 |
| C-H | O=C(NC12CCNC1CCNC2)[C]1CS1 + hydrogen atom, [H] | 99.9 |
| C-H | O=C(NC12CCNC1CCNC2)C1[CH]S1 + hydrogen atom, [H] | 101.7 |
| N-H | O=C([N]C12CCNC1CCNC2)C1CS1 + hydrogen atom, [H] | 108.2 |